## Enthalpies of isomers, computed (gas phase, 298.15 K)

### C6H9FO3S (±0.9 kJ/mol)

isomer: enthalpy above the lowest of these (kJ/mol)
- C[S@](=O)COC(=O)/C=C/CF: 0.0
- C[S@](=O)COC(=O)/C=C\CF: 3.8

### C6H9FO3 (±0.8 kJ/mol)

- COCCOC(=O)/C=C/F: 0.0
- COCCOC(=O)/C=C\F: 12.3

### C11H18N2O2SSi (±3 kJ/mol)

- C[Si](C)(C)[C@]1(S(=O)(=O)Nc2ccccc2)CN1: 0.0
- CSc1cnc(/C(C)=N/O)c(O)c1[Si](C)(C)C: 9.3

### C10H10O2 (±0.9 kJ/mol)

- C=C(/C=C/[C@H]1CO1)c1ccco1: 0.0
- C=C(/C=C\[C@H]1CO1)c1ccco1: 3.1